**Acidities of NCCC(=O)C=CCCO, computed (gas phase, 298.15 K, machine-learned potential, ±2 kJ/mol)**

| ion formed | atom | deprotonation enthalpy (kJ/mol) |
| --- | --- | --- |
| NC[CH-]C(=O)C=CCCO | C | 1454.3 |
| NCCC(=O)C=CCC[O-] | O | 1526.0 |
| [NH-]CCC(=O)C=CCCO | N | 1618.1 |